# Calculated electron affinities of radicals (isolated molecules, 298.15 K, ±0.6 kcal/mol)

radical: anion | electron affinity (kcal/mol)
[NH]c1cc(Cc2ccccc2)[nH]n1: [NH-]c1cc(Cc2ccccc2)[nH]n1 | 30.6
NC1=N[N]C(Cc2ccccc2)=C1: Nc1cc(Cc2ccccc2)[n-]n1 | 53.4
[NH]c1cc(Cc2ccccc2)n[nH]1: [NH-]c1cc(Cc2ccccc2)n[nH]1 | 40.1
NC1=CC(Cc2ccccc2)=N[N]1: Nc1cc(Cc2ccccc2)n[n-]1 | 54.1
[NH]c1cc(Cl)[nH]n1: [NH-]c1cc(Cl)[nH]n1 | 37.2
NC1=N[N]C(Cl)=C1: Nc1cc(Cl)[n-]n1 | 59.6